Geometry and vibrations, calculated (gas phase, Å, at the energy minimum):

C1CC[C@@H]2C[C@@H]3CC[C@@]23CC1, C11H18:

29
C11H18
C 0.379 1.697 1.373
C 1.701 1.771 0.606
C 1.753 0.888 -0.643
C 1.174 -0.499 -0.433
C 0.694 -1.312 -1.719
C -0.366 -1.906 -0.746
C -1.783 -2.211 -0.168
C -1.243 -1.403 1.091
C -0.323 -0.651 0.060
C -1.096 0.568 -0.445
C -0.892 1.761 0.522
H 0.355 0.777 1.960
H 0.352 2.515 2.096
H 2.509 1.495 1.288
H 1.893 2.804 0.306
H 2.785 0.803 -0.990
H 1.208 1.384 -1.448
H 1.843 -1.126 0.161
H 1.403 -2.001 -2.175
H 0.303 -0.634 -2.474
H 0.249 -2.609 -0.170
H -2.052 -3.254 -0.016
H -2.600 -1.686 -0.654
H -0.696 -2.066 1.761
H -1.961 -0.807 1.656
H -0.774 0.846 -1.447
H -2.162 0.356 -0.519
H -0.913 2.695 -0.044
H -1.740 1.806 1.209

Frequencies (harmonic, cm-1): 105, 161, 203, 267, 271, 309, 357, 369, 421, 430, 474, 551, 582, 649, 680, 761, 778, 807, 819, 840, 867, 892, 895, 920, 924, 946, 980, 1022, 1038, 1056, 1066, 1088, 1117, 1125, 1134, 1146, 1159, 1187, 1191, 1210, 1218, 1223, 1244, 1253, 1268, 1298, 1308, 1310, 1338, 1356, 1378, 1388, 1391, 1406, 1469, 1483, 1486, 1492, 1496, 1499, 1501, 1506, 1530, 2967, 3022, 3026, 3035, 3039, 3048, 3048, 3057, 3060, 3063, 3071, 3077, 3080, 3084, 3104, 3115, 3134, 3146
Zero-point energy: 168.4 kcal/mol
Entropy at 298.15 K (vibrations below 60 cm^-1 counted as 60): 388.7 J/(mol K)
Rotational constants (GHz): 1.820, 1.036, 0.802

C1CC[C@@H]2C[C@@H]3CC[C@]23CC1, C11H18:

29
C11H18
C 1.175 1.572 1.450
C 1.674 0.119 1.459
C 0.591 -0.963 1.578
C -0.671 -0.607 0.816
C -1.579 -1.684 0.174
C -1.729 -0.795 -1.092
C -0.863 -1.257 -2.270
C 0.381 -0.658 -1.565
C -0.543 0.080 -0.551
C -0.487 1.584 -0.540
C 0.816 2.113 0.060
H 0.326 1.689 2.130
H 1.970 2.205 1.849
H 2.384 -0.012 2.278
H 2.243 -0.042 0.540
H 0.346 -1.128 2.630
H 0.997 -1.909 1.209
H -1.299 0.043 1.433
H -1.054 -2.617 -0.040
H -2.495 -1.918 0.711
H -2.721 -0.392 -1.283
H -0.852 -2.326 -2.481
H -1.100 -0.718 -3.186
H 1.034 -1.400 -1.107
H 0.992 0.001 -2.182
H -0.604 1.978 -1.555
H -1.332 1.960 0.046
H 1.644 1.880 -0.617
H 0.758 3.203 0.107

Frequencies (harmonic, cm-1): 117, 119, 164, 208, 271, 301, 324, 370, 380, 428, 466, 524, 585, 660, 728, 760, 786, 792, 848, 855, 896, 904, 919, 946, 956, 986, 1004, 1022, 1041, 1050, 1070, 1074, 1101, 1118, 1143, 1166, 1183, 1212, 1224, 1233, 1240, 1254, 1260, 1279, 1283, 1290, 1309, 1320, 1331, 1366, 1374, 1383, 1387, 1388, 1415, 1476, 1485, 1487, 1488, 1496, 1497, 1504, 1509, 3006, 3015, 3018, 3021, 3025, 3028, 3045, 3048, 3050, 3057, 3057, 3065, 3070, 3076, 3092, 3100, 3114, 3119
Zero-point energy: 168.3 kcal/mol
Entropy at 298.15 K (vibrations below 60 cm^-1 counted as 60): 394.6 J/(mol K)
Rotational constants (GHz): 1.816, 1.013, 0.832

C1CC[C@@H]2C[C@H]3CC[C@]23CC1, C11H18:

29
C11H18
C 0.990 -0.413 2.072
C 1.994 -0.006 0.964
C 1.883 -0.772 -0.378
C 0.416 -1.076 -0.515
C -0.444 -1.486 -1.791
C -0.844 0.017 -1.819
C -1.702 1.314 -1.774
C -0.632 1.744 -0.678
C -0.511 0.194 -0.376
C -1.368 -0.099 0.844
C -0.434 0.201 2.040
H 1.422 -0.078 3.018
H 0.936 -1.502 2.150
H 1.855 1.059 0.767
H 3.005 -0.118 1.361
H 2.263 -0.148 -1.190
H 2.483 -1.684 -0.360
H 0.181 -1.775 0.283
H 0.067 -1.863 -2.675
H -1.221 -2.186 -1.488
H 0.063 0.412 -2.300
H -1.785 1.922 -2.673
H -2.680 1.181 -1.316
H -0.979 2.382 0.136
H 0.246 2.181 -1.151
H -1.709 -1.137 0.868
H -2.252 0.538 0.926
H -0.309 1.286 2.090
H -0.937 -0.088 2.966

Frequencies (harmonic, cm-1): 122, 182, 205, 219, 251, 321, 334, 384, 411, 461, 480, 550, 555, 641, 701, 742, 779, 816, 833, 846, 870, 872, 901, 915, 932, 956, 973, 1013, 1033, 1037, 1049, 1097, 1100, 1118, 1137, 1154, 1185, 1195, 1207, 1215, 1222, 1225, 1232, 1252, 1278, 1288, 1292, 1317, 1340, 1358, 1370, 1377, 1386, 1417, 1477, 1481, 1488, 1491, 1498, 1502, 1506, 1509, 1516, 2936, 3016, 3023, 3024, 3027, 3033, 3047, 3058, 3062, 3064, 3064, 3067, 3072, 3080, 3099, 3113, 3126, 3133
Zero-point energy: 168.2 kcal/mol
Entropy at 298.15 K (vibrations below 60 cm^-1 counted as 60): 388.2 J/(mol K)
Rotational constants (GHz): 1.677, 1.061, 0.864

C1CC[C@@H]2C[C@@H]3CC[C@@H]3CCC[C@H]2C1, C14H24:

38
C14H24
C 2.059 0.638 2.872
C 1.408 -0.739 2.927
C 1.355 -1.365 1.539
C 0.637 -0.461 0.539
C 0.482 -1.134 -0.834
C -0.967 -1.471 -1.107
C -1.420 -1.882 -2.523
C -2.733 -1.110 -2.274
C -2.030 -0.331 -1.131
C -1.576 1.050 -1.590
C -0.853 1.949 -0.572
C 0.682 1.861 -0.555
C 1.317 0.908 0.467
C 1.359 1.538 1.859
H 2.053 1.103 3.859
H 3.107 0.525 2.580
H 1.948 -1.389 3.618
H 0.389 -0.642 3.313
H 0.854 -2.336 1.576
H 2.373 -1.549 1.179
H -0.371 -0.289 0.939
H 0.857 -0.488 -1.630
H 1.083 -2.046 -0.875
H -1.303 -2.225 -0.389
H -0.807 -1.399 -3.285
H -1.487 -2.944 -2.747
H -3.128 -0.510 -3.094
H -3.519 -1.764 -1.900
H -2.611 -0.225 -0.213
H -0.962 0.961 -2.493
H -2.486 1.569 -1.904
H -1.259 1.772 0.428
H -1.115 2.979 -0.816
H 1.087 2.856 -0.353
H 1.021 1.609 -1.562
H 2.356 0.742 0.151
H 0.335 1.734 2.194
H 1.864 2.506 1.807

Frequencies (harmonic, cm-1): 81, 92, 104, 158, 210, 238, 244, 263, 299, 325, 364, 369, 380, 440, 462, 469, 509, 551, 580, 659, 733, 766, 793, 824, 846, 851, 874, 886, 906, 923, 937, 953, 964, 972, 985, 1011, 1020, 1050, 1061, 1083, 1096, 1097, 1113, 1125, 1137, 1144, 1157, 1180, 1186, 1216, 1230, 1248, 1256, 1262, 1266, 1271, 1274, 1291, 1294, 1301, 1314, 1329, 1339, 1355, 1362, 1374, 1377, 1381, 1385, 1392, 1396, 1399, 1405, 1416, 1482, 1487, 1487, 1489, 1491, 1493, 1495, 1505, 1506, 1517, 2974, 2987, 3007, 3007, 3008, 3014, 3018, 3021, 3022, 3025, 3029, 3039, 3051, 3056, 3056, 3060, 3060, 3061, 3069, 3070, 3074, 3075, 3106, 3122
Zero-point energy: 223.8 kcal/mol
Entropy at 298.15 K (vibrations below 60 cm^-1 counted as 60): 453.2 J/(mol K)
Rotational constants (GHz): 1.248, 0.470, 0.386

C1CC[C@@H]2C[C@@H]3CCC[C@@H]3[C@H]2CC1, C13H22:

35
C13H22
C -0.458 2.591 1.922
C -0.483 1.239 2.635
C -1.263 0.130 1.928
C -1.089 0.013 0.411
C -1.303 -1.420 -0.079
C -0.746 -1.465 -1.504
C 0.022 -2.755 -1.825
C 1.450 -2.449 -1.373
C 1.651 -1.015 -1.865
C 0.316 -0.326 -1.551
C 0.281 0.379 -0.177
C 0.521 1.876 -0.352
C 0.682 2.708 0.914
H -1.417 2.778 1.429
H -0.336 3.381 2.665
H -0.905 1.358 3.635
H 0.551 0.918 2.785
H -0.978 -0.823 2.384
H -2.328 0.254 2.139
H -1.825 0.659 -0.084
H -2.343 -1.742 -0.017
H -0.720 -2.091 0.561
H -1.545 -1.288 -2.223
H 0.018 -2.940 -2.901
H -0.412 -3.629 -1.337
H 1.511 -2.481 -0.282
H 2.188 -3.148 -1.764
H 1.826 -1.029 -2.943
H 2.499 -0.509 -1.401
H 0.067 0.407 -2.320
H 1.065 -0.050 0.461
H -0.318 2.273 -0.934
H 1.412 2.014 -0.971
H 0.798 3.753 0.619
H 1.612 2.427 1.418

Frequencies (harmonic, cm-1): 48, 82, 105, 181, 203, 234, 279, 315, 349, 373, 410, 437, 456, 506, 562, 571, 582, 709, 759, 809, 820, 840, 850, 875, 894, 908, 919, 924, 952, 978, 996, 1007, 1018, 1041, 1046, 1060, 1065, 1089, 1094, 1120, 1136, 1152, 1176, 1184, 1198, 1222, 1232, 1245, 1252, 1268, 1272, 1290, 1307, 1311, 1322, 1331, 1333, 1341, 1345, 1351, 1365, 1371, 1377, 1390, 1394, 1397, 1403, 1409, 1483, 1487, 1490, 1491, 1495, 1499, 1501, 1509, 1512, 2977, 2991, 3000, 3010, 3012, 3016, 3017, 3024, 3032, 3034, 3037, 3044, 3048, 3052, 3061, 3066, 3068, 3072, 3083, 3084, 3088, 3102
Zero-point energy: 206.2 kcal/mol
Entropy at 298.15 K (vibrations below 60 cm^-1 counted as 60): 435.7 J/(mol K)
Rotational constants (GHz): 1.551, 0.551, 0.465

C1CC[C@@H]2C[C@H]3CCC[C@@H]3[C@@H]2CC1, C13H22:

35
C13H22
C -2.784 1.791 -0.519
C -2.920 0.975 0.760
C -1.593 0.693 1.464
C -0.843 -0.549 0.990
C 0.465 -0.743 1.820
C 1.565 -0.422 0.828
C 2.984 -0.961 0.901
C 3.429 -1.000 -0.592
C 2.146 -0.780 -1.445
C 1.035 -1.056 -0.444
C -0.419 -0.578 -0.528
C -0.574 0.726 -1.312
C -2.019 1.103 -1.640
H -2.285 2.735 -0.277
H -3.780 2.053 -0.883
H -3.425 0.028 0.543
H -3.573 1.521 1.444
H -1.783 0.553 2.531
H -0.945 1.572 1.389
H -1.505 -1.400 1.170
H 0.564 -1.781 2.147
H 0.466 -0.114 2.711
H 1.603 0.663 0.669
H 3.655 -0.365 1.517
H 2.966 -1.971 1.316
H 4.170 -0.231 -0.803
H 3.893 -1.957 -0.827
H 2.121 -1.419 -2.328
H 2.098 0.255 -1.784
H 1.015 -2.139 -0.257
H -1.028 -1.321 -1.050
H -0.045 0.593 -2.258
H -0.078 1.557 -0.801
H -2.019 1.766 -2.508
H -2.555 0.199 -1.945

Frequencies (harmonic, cm-1): 29, 94, 115, 173, 192, 237, 286, 311, 327, 350, 366, 398, 481, 517, 535, 600, 638, 710, 732, 767, 800, 831, 850, 860, 885, 901, 921, 944, 964, 978, 986, 998, 1006, 1028, 1036, 1076, 1080, 1102, 1120, 1134, 1147, 1152, 1166, 1191, 1212, 1224, 1234, 1248, 1256, 1268, 1279, 1295, 1302, 1313, 1314, 1319, 1324, 1327, 1353, 1366, 1373, 1380, 1391, 1392, 1398, 1402, 1404, 1413, 1486, 1488, 1489, 1492, 1500, 1501, 1503, 1506, 1520, 2970, 2992, 3008, 3010, 3012, 3014, 3019, 3022, 3030, 3039, 3041, 3050, 3057, 3059, 3062, 3063, 3066, 3069, 3086, 3088, 3099, 3114
Zero-point energy: 206.2 kcal/mol
Entropy at 298.15 K (vibrations below 60 cm^-1 counted as 60): 436.2 J/(mol K)
Rotational constants (GHz): 1.637, 0.536, 0.441